Calculated positions (Å) and forces (eV/Å, ±0.009), distorted molecules. Atoms in the order of the SMILES, hydrogens last

# N#Cc1ccc(CC(=S)[C@H]2CO2)cc1

Energy above the relaxed shape: 1.738 eV

{"atoms": ["N", "C", "C", "C", "C", "C", "C", "C", "S", "C", "C", "O", "C", "C", "H", "H", "H", "H", "H", "H", "H", "H", "H"],
 "positions": [[4.351, 3.184, 1.431], [3.471, 2.393, 1.267], [2.403, 1.582, 1.061], [1.12, 2.032, 0.743], [0.092, 1.078, 0.699], [0.206, -0.154, 0.695], [-0.898, -1.164, 0.471], [-0.939, -1.643, -0.991], [-0.177, -2.932, -1.428], [-1.767, -0.848, -1.877], [-3.219, -0.616, -1.674], [-2.18, 0.416, -1.465], [1.509, -0.726, 0.895], [2.604, 0.139, 1.105], [0.965, 3.137, 0.788], [-0.933, 1.566, 0.37], [-0.876, -2.041, 1.112], [-1.867, -0.639, 0.695], [-1.451, -0.916, -2.977], [-3.605, -0.929, -0.763], [-3.835, -0.505, -2.486], [1.729, -1.794, 0.918], [3.565, -0.263, 1.314]],
 "forces": [[-2.37, -2.35, -0.412], [4.579, 4.523, 0.805], [-2.395, -3.776, -0.871], [1.294, 0.819, 1.614], [-4.225, 11.082, -2.21], [2.382, -10.549, 0.418], [-1.854, 0.972, -0.283], [-0.839, 1.552, 2.561], [1.325, -2.191, -1.091], [-0.031, -0.012, -3.243], [3.32, 0.621, 1.179], [-1.076, 0.112, -0.243], [1.49, 1.342, 0.405], [-2.056, 0.498, -0.308], [-0.238, -1.199, -0.405], [1.849, -1.195, 1.042], [0.524, 0.1, 0.074], [0.742, -0.433, -0.229], [-0.393, 0.117, 1.626], [-0.902, -0.557, 1.364], [-1.255, 0.391, -1.798], [-0.495, 0.274, -0.074], [0.623, -0.142, 0.079]]}

# F[C@H]1CC[C@@H](c2ccncc2)C1

Energy above the relaxed shape: 2.369 eV

{"atoms": ["F", "C", "C", "C", "C", "C", "C", "C", "N", "C", "C", "C", "H", "H", "H", "H", "H", "H", "H", "H", "H", "H", "H", "H"],
 "positions": [[-1.653, 2.187, -0.344], [-2.143, 0.96, -0.829], [-1.4, 0.595, -2.204], [-0.08, 0.166, -1.724], [-0.375, -0.609, -0.417], [0.809, -0.425, 0.543], [1.547, -1.575, 0.863], [2.607, -1.485, 1.82], [2.879, -0.227, 2.407], [2.063, 0.653, 2.053], [1.071, 0.68, 1.151], [-1.739, -0.144, 0.129], [-3.264, 1.126, -0.865], [-1.531, 1.547, -2.806], [-2.022, -0.144, -2.561], [0.402, 1.039, -1.409], [0.418, -0.373, -2.409], [-0.448, -1.696, -0.605], [1.391, -2.572, 0.428], [3.218, -2.198, 2.028], [2.398, 1.691, 2.606], [0.398, 1.564, 1.106], [-2.477, -0.895, 0.081], [-1.707, 0.245, 1.065]],
 "forces": [[0.253, -0.21, -0.169], [-0.849, 0.301, -0.703], [-2.417, 4.007, 1.934], [-2.209, 0.601, 2.394], [0.995, -1.095, 0.397], [-2.534, -5.469, -2.816], [2.421, -0.882, 1.568], [-4.727, 6.499, -2.338], [1.557, -5.896, -0.194], [1.938, 7.523, 3.205], [-1.82, 4.368, 1.057], [0.808, 0.55, -3.128], [1.251, -0.368, -0.377], [0.69, -1.347, 0.252], [-1.049, -1.864, -1.37], [1.31, 1.2, 0.053], [2.129, -1.745, -2.144], [0.109, 0.482, -0.128], [-0.261, 0.674, -0.033], [3.531, -4.536, 1.384], [-1.432, -2.086, -1.43], [0.797, -0.59, -0.295], [-0.683, -1.067, -0.006], [0.19, 0.949, 2.886]]}